Conformers, computed (gas phase, atoms numbered as in the SMILES, hydrogens last, ±0.004 eV)

CS[C@@H]1CCC[C@H](C(N)=O)[C@H]([N+](=O)[O-])O1

{"conformer": "1", "shape": "C1-S2-C3-C4 -173°; C6-C7-C8-N9 -90°; C7-C8-N9-H27 176°; C7-C11-N12-O13 -134°; hydrogen bond N9-H···O15 2.17 Å", "relative_energy_ev": 0.000}
{"conformer": "2", "shape": "C1-S2-C3-C4 -175°; C6-C7-C8-N9 -111°; C7-C8-N9-H27 178°; C7-C11-N12-O13 51°; hydrogen bond N9-H···O15 2.11 Å", "relative_energy_ev": 0.036}
{"conformer": "3", "shape": "C1-S2-C3-C4 -174°; C6-C7-C8-N9 164°; C7-C8-N9-H27 177°; C7-C11-N12-O13 13°; hydrogen bond N9-H···O13 2.14 Å", "relative_energy_ev": 0.086}
{"conformer": "4", "shape": "C1-S2-C3-C4 58°; C6-C7-C8-N9 167°; C7-C8-N9-H27 -6°; C7-C11-N12-O13 28°; hydrogen bond N9-H···O13 2.16 Å", "relative_energy_ev": 0.109}
{"conformer": "5", "shape": "C1-S2-C3-C4 64°; C6-C7-C8-N9 -92°; C7-C8-N9-H27 -177°; C7-C11-N12-O13 59°; hydrogen bond N9-H···O15 2.24 Å", "relative_energy_ev": 0.133}

CS[C@H]1CCC[C@@H]([C@@H](O)C(N)=O)CCC1

{"conformer": "1", "shape": "C1-S2-C3-C4 171°; C6-C7-C8-O9 67°; C7-C8-O9-H28 -62°; C7-C8-C10-N11 -130°; C8-C10-N11-H29 2°", "relative_energy_ev": 0.000}
{"conformer": "2", "shape": "C1-S2-C3-C4 65°; C6-C7-C8-O9 62°; C7-C8-O9-H28 124°; C7-C8-C10-N11 59°; C8-C10-N11-H29 3°; hydrogen bond O9-H···O12 1.95 Å", "relative_energy_ev": 0.016}
{"conformer": "3", "shape": "C1-S2-C3-C4 61°; C6-C7-C8-O9 61°; C7-C8-O9-H28 121°; C7-C8-C10-N11 62°; C8-C10-N11-H29 176°; hydrogen bond O9-H···O12 1.97 Å", "relative_energy_ev": 0.017}
{"conformer": "4", "shape": "C1-S2-C3-C4 63°; C6-C7-C8-O9 -71°; C7-C8-O9-H28 123°; C7-C8-C10-N11 63°; C8-C10-N11-H29 -6°; hydrogen bond O9-H···O12 1.94 Å", "relative_energy_ev": 0.019}
{"conformer": "5", "shape": "C1-S2-C3-C4 66°; C6-C7-C8-O9 58°; C7-C8-O9-H28 122°; C7-C8-C10-N11 63°; C8-C10-N11-H29 0°; hydrogen bond O9-H···O12 1.96 Å", "relative_energy_ev": 0.044}